## Electron affinities of radicals, calculated (isolated molecules, 298.15 K, ±0.5 kcal/mol)

radical: anion; electron affinity (kcal/mol)
[CH2]C(=O)OCC=COC: [CH2-]C(=O)OCC=COC; 41.1
COC=C[CH]S(C)(=O)=O: COC=C[CH-]S(C)(=O)=O; 41.9
COC=CC[S]: COC=CC[S-]; 48.2
[CH2]S(=O)(=O)CC=COC: [CH2-]S(=O)(=O)CC=COC; 52.4